## Bond strengths, computed (gas phase, 298.15 K, ±2 kJ/mol)

### O=C(O)OB(O)n1cnc2ccccc21

bond	radicals formed	bond dissociation enthalpy (kJ/mol)
C-O	O=[C]OB(O)n1cnc2ccccc21 + hydroxyl radical ([OH])	481
C-O	O=[C]O + [O]B(O)n1cnc2ccccc21	461
B-O	[O]C(=O)O + O[B]n1cnc2ccccc21	582
B-O	O=C(O)O[B]n1cnc2ccccc21 + hydroxyl radical ([OH])	647
B-N	O=C(O)O[B]O + C1=Nc2ccccc2[N]1	532
O-H	[O]C(=O)OB(O)n1cnc2ccccc21 + hydrogen atom ([H])	472
O-H	[O]B(OC(=O)O)n1cnc2ccccc21 + hydrogen atom ([H])	496
C-H	O=C(O)OB(O)n1[c]nc2ccccc21 + hydrogen atom ([H])	485
C-H	O=C(O)OB(O)n1cnc2[c]cccc21 + hydrogen atom ([H])	480
C-H	O=C(O)OB(O)n1cnc2c[c]ccc21 + hydrogen atom ([H])	473
C-H	O=C(O)OB(O)n1cnc2cc[c]cc21 + hydrogen atom ([H])	473
C-H	O=C(O)OB(O)n1cnc2ccc[c]c21 + hydrogen atom ([H])	478

### CC(C)(C)C(NC(F)(F)F)C(=O)O

bond	radicals formed	bond dissociation enthalpy (kJ/mol)
C-C	methyl radical ([CH3]) + C[C](C)C(NC(F)(F)F)C(=O)O	368
C-C	tert-butyl radical (C[C](C)C) + O=C(O)[CH]NC(F)(F)F	302
C-N	CC(C)(C)[CH]C(=O)O + [NH]C(F)(F)F	357
C-N	CC(C)(C)C([NH])C(=O)O + F[C](F)F	422
C-F	CC(C)(C)C(N[C](F)F)C(=O)O + fluorine atom ([F])	526
C-C	CC(C)(C)[CH]NC(F)(F)F + O=[C]O	364
C-O	CC(C)(C)C([C]=O)NC(F)(F)F + hydroxyl radical ([OH])	457
C-H	[CH2]C(C)(C)C(NC(F)(F)F)C(=O)O + hydrogen atom ([H])	429
C-H	CC(C)(C)[C](NC(F)(F)F)C(=O)O + hydrogen atom ([H])	388
N-H	CC(C)(C)C([N]C(F)(F)F)C(=O)O + hydrogen atom ([H])	444
O-H	CC(C)(C)C(NC(F)(F)F)C([O])=O + hydrogen atom ([H])	463

### C=CCC(OC(C)=O)c1ccc(N)cc1

bond	radicals formed	bond dissociation enthalpy (kJ/mol)
C-C	vinyl radical ([CH]=C) + [CH2]C(OC(C)=O)c1ccc(N)cc1	425
C-C	allyl radical ([CH2]C=C) + CC(=O)O[CH]c1ccc(N)cc1	263
C-O	C=CC[CH]c1ccc(N)cc1 + CC([O])=O	327
C-O	C=CCC([O])c1ccc(N)cc1 + acetyl radical (C[C]=O)	421
C-C	C=CCC(O[C]=O)c1ccc(N)cc1 + methyl radical ([CH3])	390
C-C	C=CC[CH]OC(C)=O + Nc1cc[c]cc1	432
C-N	C=CCC(OC(C)=O)c1cc[c]cc1 + amino radical ([NH2])	437
C-H	[CH]=CCC(OC(C)=O)c1ccc(N)cc1 + hydrogen atom ([H])	467
C-H	C=[C]CC(OC(C)=O)c1ccc(N)cc1 + hydrogen atom ([H])	453
C-H	C=C[CH]C(OC(C)=O)c1ccc(N)cc1 + hydrogen atom ([H])	364
C-H	C=CC[C](OC(C)=O)c1ccc(N)cc1 + hydrogen atom ([H])	369
C-H	[CH2]C(=O)OC(CC=C)c1ccc(N)cc1 + hydrogen atom ([H])	412
C-H	C=CCC(OC(C)=O)c1[c]cc(N)cc1 + hydrogen atom ([H])	470
C-H	C=CCC(OC(C)=O)c1c[c]c(N)cc1 + hydrogen atom ([H])	474
N-H	C=CCC(OC(C)=O)c1ccc([NH])cc1 + hydrogen atom ([H])	380

### NCC1CC(O)OC1=O

bond	radicals formed	bond dissociation enthalpy (kJ/mol)
C-N	amino radical ([NH2]) + [CH2]C1CC(O)OC1=O	377
C-C	[CH2]N + O=C1[CH]CC(O)O1	342
C-O	NCC1C[CH]OC1=O + hydroxyl radical ([OH])	432
N-H	[NH]CC1CC(O)OC1=O + hydrogen atom ([H])	431
C-H	N[CH]C1CC(O)OC1=O + hydrogen atom ([H])	393
C-H	NC[C]1CC(O)OC1=O + hydrogen atom ([H])	401
C-H	NCC1[CH]C(O)OC1=O + hydrogen atom ([H])	419
C-H	NCC1C[C](O)OC1=O + hydrogen atom ([H])	419
O-H	NCC1CC([O])OC1=O + hydrogen atom ([H])	457

### CCOc1cccc(OC(F)(F)F)c1

bond	radicals formed	bond dissociation enthalpy (kJ/mol)
C-C	methyl radical ([CH3]) + [CH2]Oc1cccc(OC(F)(F)F)c1	374
C-O	ethyl radical ([CH2]C) + [O]c1cccc(OC(F)(F)F)c1	287
C-O	CC[O] + FC(F)(F)Oc1c[c]ccc1	430
C-O	CCOc1c[c]ccc1 + [O]C(F)(F)F	461
C-O	CCOc1cccc([O])c1 + F[C](F)F	335
C-F	CCOc1cccc(O[C](F)F)c1 + fluorine atom ([F])	531
C-H	[CH2]COc1cccc(OC(F)(F)F)c1 + hydrogen atom ([H])	431
C-H	C[CH]Oc1cccc(OC(F)(F)F)c1 + hydrogen atom ([H])	404
C-H	CCOc1[c]ccc(OC(F)(F)F)c1 + hydrogen atom ([H])	473
C-H	CCOc1c[c]cc(OC(F)(F)F)c1 + hydrogen atom ([H])	473
C-H	CCOc1cc[c]c(OC(F)(F)F)c1 + hydrogen atom ([H])	481
C-H	CCOc1[c]c(OC(F)(F)F)ccc1 + hydrogen atom ([H])	476

### O=c1ccn(CO)cc1

bond	radicals formed	bond dissociation enthalpy (kJ/mol)
C-N	O=C1C=C[N]C=C1 + [CH2]O	310
C-O	[CH2]n1ccc(=O)cc1 + hydroxyl radical ([OH])	369
C-H	O=c1[c]cn(CO)cc1 + hydrogen atom ([H])	478
C-H	O=c1c[c]n(CO)cc1 + hydrogen atom ([H])	459
C-H	O=c1ccn([CH]O)cc1 + hydrogen atom ([H])	388
O-H	[O]Cn1ccc(=O)cc1 + hydrogen atom ([H])	441

### CSc1cnccc1S

bond	radicals formed	bond dissociation enthalpy (kJ/mol)
C-S	methyl radical ([CH3]) + [S]c1cnccc1S	275
C-S	C[S] + Sc1[c]cncc1	369
C-S	CSc1[c]ccnc1 + sulfanyl radical ([SH])	372
C-H	[CH2]Sc1cnccc1S + hydrogen atom ([H])	400
C-H	CSc1[c]nccc1S + hydrogen atom ([H])	446
C-H	CSc1cn[c]cc1S + hydrogen atom ([H])	451
C-H	CSc1cnc[c]c1S + hydrogen atom ([H])	474
S-H	CSc1cnccc1[S] + hydrogen atom ([H])	362